Isomers, calculated (isolated molecules, 298.15 K)

C9H9NO (±0.02 eV)

| isomer | relative enthalpy (eV) |
| --- | --- |
| CC(=C=O)c1ccc(N)cc1 | 0.000 |
| Nc1ccc(CC=C=O)cc1 | 0.130 |
| CCC(=C=O)c1ccncc1 | 0.244 |
| CC(=C=O)Cc1ccncc1 | 0.379 |
| NC#CCOc1ccccc1 | 1.670 |
| COCC#Cc1ccncc1 | 1.813 |

C7H7NO2 (±0.009 eV)

| isomer | relative enthalpy (eV) |
| --- | --- |
| O/N=C/C=C/c1ccco1 | 0.000 |
| O/N=C\C=C\c1ccco1 | 0.029 |
| O/N=C/C=C\c1ccco1 | 0.073 |
| O/N=C\C=C/c1ccco1 | 0.112 |